Calculated conformers of COC(=O)CNCC(F)(F)F (isolated molecules, atoms numbered as in the SMILES, hydrogens last, machine-learned potential, ±0.1 kcal/mol)

conformer: shape | ΔE (kcal/mol)
- 1: C1-O2-C3-O4 1°; O2-C3-C5-N6 -168°; C3-C5-N6-C7 67°; C5-N6-C7-C8 170°; N6-C7-C8-F9 -63° | 0.00
- 2: C1-O2-C3-O4 0°; O2-C3-C5-N6 -165°; C3-C5-N6-C7 95°; C5-N6-C7-C8 -68°; N6-C7-C8-F9 -179° | 0.53
- 3: C1-O2-C3-O4 -1°; O2-C3-C5-N6 160°; C3-C5-N6-C7 172°; C5-N6-C7-C8 -71°; N6-C7-C8-F9 -172° | 0.74
- 4: C1-O2-C3-O4 1°; O2-C3-C5-N6 -160°; C3-C5-N6-C7 -162°; C5-N6-C7-C8 -175°; N6-C7-C8-F9 65° | 1.25
- 5: C1-O2-C3-O4 0°; O2-C3-C5-N6 -175°; C3-C5-N6-C7 -68°; C5-N6-C7-C8 -66°; N6-C7-C8-F9 -170° | 1.41